# Calculated electron affinities of radicals (gas phase, 298.15 K, from a machine-learned potential, ±2 kJ/mol)

radical: anion; electron affinity (kJ/mol)
[CH2]C(=O)NCC(=C=O)S(C)(=O)=O: [CH2-]C(=O)NCC(=C=O)S(C)(=O)=O; 209.1
CC(=O)[N]CC(=C=O)S(C)(=O)=O: CC(=O)[N-]CC(=C=O)S(C)(=O)=O; 335.8
[CH2]S(=O)(=O)C(=C=O)CNC(C)=O: [CH2-]S(=O)(=O)C(=C=O)CNC(C)=O; 279.8
[CH2]C(=O)NCC(Cl)=C=O: [CH2-]C(=O)NCC(Cl)=C=O; 172.5
[CH2]C(=O)NCC(S)=C=O: [CH2-]C(=O)NCC(S)=C=O; 180.7
CC(=O)NCC([S])=C=O: CC(=O)NCC([S-])=C=O; 221.1
[CH2]C(=O)OC(=C=O)CC(N)=O: [CH2-]C(=O)OC(=C=O)CC(N)=O; 261.9
CC(=O)OC(=C=O)[CH]C(N)=O: CC(=O)OC(=C=O)[CH-]C(N)=O; 210.0
CC(=O)OC(=C=O)CC([NH])=O: CC(=O)OC(=C=O)CC([NH-])=O; 317.4
[CH2]C(=O)OC(=C=O)CO: [CH2-]C(=O)OC(=C=O)CO; 248.2
CC(=O)OC(=C=O)C[O]: CC(=O)OC(=C=O)C[O-]; 267.5
[CH2]C(=O)OC(C)=C=O: [CH2-]C(=O)OC(C)=C=O; 205.5
[CH2]C(=O)OCC=C=O: [CH2-]C(=O)OCC=C=O; 188.2
CC(C)(C)C(=C=O)Cc1ccc([NH])cc1: CC(C)(C)C(=C=O)Cc1ccc([NH-])cc1; 173.9